**Conformers, calculated (isolated molecules, atoms numbered as in the SMILES, hydrogens last, machine-learned potential, ±0.1 kcal/mol)**

C[C@H](OC(F)(F)F)c1cnnnc1NO

| conformer | shape | ΔE (kcal/mol) |
| --- | --- | --- |
| 1 | C1-C2-O3-C4 110°; C2-O3-C4-F5 61°; C1-C2-C8-C9 -105°; N12-C13-N14-O15 -11°; C13-N14-O15-H22 7°; hydrogen bond N14-H···O3 2.17 Å; hydrogen bond O15-H···N12 1.92 Å | 0.00 |
| 2 | C1-C2-O3-C4 147°; C2-O3-C4-F5 -64°; C1-C2-C8-C9 -95°; N12-C13-N14-O15 139°; C13-N14-O15-H22 108°; hydrogen bond O15-H···O3 2.18 Å | 0.88 |
| 3 | C1-C2-O3-C4 146°; C2-O3-C4-F5 -65°; C1-C2-C8-C9 83°; N12-C13-N14-O15 -138°; C13-N14-O15-H22 -135° | 1.09 |
| 4 | C1-C2-O3-C4 66°; C2-O3-C4-F5 -80°; C1-C2-C8-C9 -1°; N12-C13-N14-O15 10°; C13-N14-O15-H22 -5°; hydrogen bond N14-H···O3 2.23 Å; hydrogen bond O15-H···N12 1.92 Å | 1.40 |
| 5 | C1-C2-O3-C4 152°; C2-O3-C4-F5 56°; C1-C2-C8-C9 -97°; N12-C13-N14-O15 16°; C13-N14-O15-H22 -13°; hydrogen bond N14-H···O3 2.27 Å; hydrogen bond O15-H···N12 1.94 Å | 1.47 |

Cl[C@H]1CCC[C@H]1C1CC1

| conformer | shape | ΔE (kcal/mol) |
| --- | --- | --- |
| 1 | C5-C6-C7-C8 -88° | 0.00 |
| 2 | C5-C6-C7-C8 -36° | 1.76 |
| 3 | C5-C6-C7-C8 -153° | 1.88 |
| 4 | C5-C6-C7-C8 -50° | 2.33 |
| 5 | C5-C6-C7-C8 65° | 3.26 |

Cl[C@H]1CCC[C@@H]1C1CC1

| conformer | shape | ΔE (kcal/mol) |
| --- | --- | --- |
| 1 | C5-C6-C7-C8 160° | 0.00 |
| 2 | C5-C6-C7-C8 28° | 0.77 |
| 3 | C5-C6-C7-C8 -72° | 1.69 |

Clc1cccc2c1CC[C@H]2CNc1cnccn1

| conformer | shape | ΔE (kcal/mol) |
| --- | --- | --- |
| 1 | C9-C10-C11-N12 61°; C10-C11-N12-C13 -95°; C11-N12-C13-C14 169° | 0.00 |
| 2 | C9-C10-C11-N12 174°; C10-C11-N12-C13 65°; C11-N12-C13-C14 26° | 0.44 |
| 3 | C9-C10-C11-N12 63°; C10-C11-N12-C13 -100°; C11-N12-C13-C14 170° | 0.54 |
| 4 | C9-C10-C11-N12 -69°; C10-C11-N12-C13 -82°; C11-N12-C13-C14 -174° | 0.76 |
| 5 | C9-C10-C11-N12 -63°; C10-C11-N12-C13 -72°; C11-N12-C13-C14 169° | 0.81 |